Tautomeric equilibria, calculated (isolated molecules, 298.15 K, ±0.02 to 0.04 eV):

tautomer A: tautomer B | ΔH (A to B) (eV) | ΔG (A to B) (eV)
- C=C(O)c1ccc2cc(C(C)C)oc2c1: CC(=O)c1ccc2cc(C(C)C)oc2c1 | -0.570 | -0.577
- C=C(O)NCCCCCS(C)(=O)=O: CC(=O)NCCCCCS(C)(=O)=O | -1.152 | -1.196
- CC(O)=NCCCCCS(C)(=O)=O: CC(=O)NCCCCCS(C)(=O)=O | -0.622 | -0.553
- CC(O)=C(O)C(=O)OCC(F)(F)F: CC(=O)C(O)C(=O)OCC(F)(F)F | -0.020 | -0.033
- C=C(O)C(=O)C(O)OCC(F)(F)F: CC(=O)C(O)C(=O)OCC(F)(F)F | -0.862 | -0.907
- CC(=O)C(O)=C(O)OCC(F)(F)F: CC(=O)C(O)C(=O)OCC(F)(F)F | -0.462 | -0.473
- C=C(O)C(O)C(=O)OCC(F)(F)F: CC(=O)C(O)C(=O)OCC(F)(F)F | -0.478 | -0.507
- N=C(O)CCCCCC=O: NC(=O)CCCCCC=O | -0.591 | -0.548
- NC(=O)CCCCC=CO: NC(=O)CCCCCC=O | -0.463 | -0.397
- N=C(O)CCCCC=CO: NC(=O)CCCCCC=O | -0.893 | -0.926
- NC(O)=CCCCC=CO: NC(=O)CCCCCC=O | -1.418 | -1.407
- O=NCC(CC1CCO1)=C1NC=NS1: ON=CC(CC1CCO1)c1ncns1 | -1.227 | -1.246
- ONC=C(CC1CCO1)c1ncns1: ON=CC(CC1CCO1)c1ncns1 | -0.230 | -0.253
- ON=CC(CC1CCO1)=C1N=CNS1: ON=CC(CC1CCO1)c1ncns1 | -0.707 | -0.752
- O=NCC(CC1CCO1)c1ncns1: ON=CC(CC1CCO1)c1ncns1 | -0.662 | -0.653
- OC(=Nc1nnsn1)NC1CNc2cc3ccccc3cc2C1: O=C(Nc1nnsn1)NC1CNc2cc3ccccc3cc2C1 | -0.397 | -0.397
- O=C(N=c1nns[nH]1)NC1CNc2cc3ccccc3cc2C1: O=C(Nc1nnsn1)NC1CNc2cc3ccccc3cc2C1 | -0.863 | -0.844
- OC(=NC1CNc2cc3ccccc3cc2C1)Nc1nnsn1: O=C(Nc1nnsn1)NC1CNc2cc3ccccc3cc2C1 | -0.805 | -0.779